**Computed enthalpies of homolysis (gas phase, 298.15 K, ±2 kJ/mol)**

O=CC1CC(S)C(=O)O1

| bond | radicals formed | enthalpy of homolysis (kJ/mol) |
| --- | --- | --- |
| C-H | O=CC1[CH]C(S)C(=O)O1 + [H] | 414 |
| C-H | O=[C]C1CC(S)C(=O)O1 + [H] | 382 |
| S-H | O=CC1CC([S])C(=O)O1 + [H] | 371 |
| C-H | O=C[C]1CC(S)C(=O)O1 + [H] | 355 |
| C-H | O=CC1C[C](S)C(=O)O1 + [H] | 351 |
| C-C | [CH]=O + O=C1O[CH]CC1S | 336 |
| C-S | O=CC1C[CH]C(=O)O1 + [SH] | 286 |

C#CC1CCCC1OC

| bond | radicals formed | enthalpy of homolysis (kJ/mol) |
| --- | --- | --- |
| C-H | [C]#CC1CCCC1OC + [H] | 557 |
| C-C | [C]#C + COC1[CH]CCC1 | 516 |
| C-H | C#CC1C[CH]CC1OC + [H] | 411 |
| C-H | C#CC1[CH]CCC1OC + [H] | 410 |
| C-H | C#CC1CC[CH]C1OC + [H] | 410 |
| C-H | C#CC1CCCC1O[CH2] + [H] | 401 |
| C-H | C#CC1CCC[C]1OC + [H] | 397 |
| C-H | C#C[C]1CCCC1OC + [H] | 364 |
| C-O | C#CC1[CH]CCC1 + C[O] | 359 |
| C-O | C#CC1CCCC1[O] + [CH3] | 347 |

C#CCC(=O)C=CC=C

| bond | radicals formed | enthalpy of homolysis (kJ/mol) |
| --- | --- | --- |
| C-H | [C]#CCC(=O)C=CC=C + [H] | 559 |
| C-C | [C]#C + [CH2]C(=O)C=CC=C | 492 |
| C-C | [CH]=CC(=O)CC#C + [CH]=C | 490 |
| C-H | [CH]=CC=CC(=O)CC#C + [H] | 469 |
| C-H | C#CCC(=O)[C]=CC=C + [H] | 464 |
| C-H | C#CCC(=O)C=[C]C=C + [H] | 425 |
| C-C | C#CC[C]=O + [CH]=CC=C | 413 |
| C-H | C#CCC(=O)C=C[C]=C + [H] | 406 |
| C-H | C#C[CH]C(=O)C=CC=C + [H] | 350 |
| C-C | C#C[CH2] + C=CC=C[C]=O | 297 |

CC=CC1CO1

| bond | radicals formed | enthalpy of homolysis (kJ/mol) |
| --- | --- | --- |
| C-H | CC=[C]C1CO1 + [H] | 458 |
| C-H | C[C]=CC1CO1 + [H] | 451 |
| C-C | [CH]=CC + [CH]1CO1 | 450 |
| C-H | CC=CC1[CH]O1 + [H] | 434 |
| C-C | [CH3] + [CH]=CC1CO1 | 428 |
| C-H | CC=C[C]1CO1 + [H] | 391 |
| C-H | [CH2]C=CC1CO1 + [H] | 360 |

NCNC(=O)NCCO

| bond | radicals formed | enthalpy of homolysis (kJ/mol) |
| --- | --- | --- |
| O-H | NCNC(=O)NCC[O] + [H] | 442 |
| N-H | NC[N]C(=O)NCCO + [H] | 436 |
| N-H | NCNC(=O)[N]CCO + [H] | 430 |
| N-H | [NH]CNC(=O)NCCO + [H] | 428 |
| C-O | [CH2]CNC(=O)NCN + [OH] | 407 |
| C-N | [NH]CN + O=[C]NCCO | 400 |
| C-N | NCN[C]=O + [NH]CCO | 396 |
| C-H | NCNC(=O)N[CH]CO + [H] | 393 |
| C-N | [NH]C(=O)NCN + [CH2]CO | 390 |
| C-H | N[CH]NC(=O)NCCO + [H] | 388 |
| C-H | NCNC(=O)NC[CH]O + [H] | 388 |
| C-N | [CH2]N + [NH]C(=O)NCCO | 370 |
| C-N | [NH2] + [CH2]NC(=O)NCCO | 350 |
| C-C | [CH2]NC(=O)NCN + [CH2]O | 347 |

NCCC=CCO

| bond | radicals formed | enthalpy of homolysis (kJ/mol) |
| --- | --- | --- |
| C-H | NCCC=[C]CO + [H] | 453 |
| C-H | NCC[C]=CCO + [H] | 449 |
| O-H | NCCC=CC[O] + [H] | 446 |
| C-C | [CH2]CN + [CH]=CCO | 431 |
| N-H | [NH]CCC=CCO + [H] | 416 |
| C-C | [CH]=CCCN + [CH2]O | 414 |
| C-H | N[CH]CC=CCO + [H] | 388 |
| C-N | [NH2] + [CH2]CC=CCO | 366 |
| C-H | NC[CH]C=CCO + [H] | 364 |
| C-H | NCCC=C[CH]O + [H] | 342 |
| C-O | [CH2]C=CCCN + [OH] | 337 |
| C-C | [CH2]N + [CH2]C=CCO | 290 |

C1CC2NCSC2CN1

| bond | radicals formed | enthalpy of homolysis (kJ/mol) |
| --- | --- | --- |
| C-H | [CH]1CNCC2SCNC12 + [H] | 413 |
| N-H | C1CC2NCSC2C[N]1 + [H] | 400 |
| C-H | [CH]1NCCC2NCSC12 + [H] | 391 |
| C-H | C1C[C]2NCSC2CN1 + [H] | 387 |
| N-H | C1CC2[N]CSC2CN1 + [H] | 384 |
| C-H | [CH]1CC2NCSC2CN1 + [H] | 383 |
| C-H | C1CC2NCS[C]2CN1 + [H] | 377 |
| C-H | [CH]1NC2CCNCC2S1 + [H] | 370 |